# Deprotonation enthalpies of NC(=O)C(N)NC(=O)c1ccccc1, computed (isolated molecules, 298.15 K, machine-learned potential, ±0.6 kcal/mol)

| ion formed | atom | deprotonation enthalpy (kcal/mol) |
| --- | --- | --- |
| NC(=O)C(N)[N-]C(=O)c1ccccc1 | N | 341.4 |
| [NH-]C(=O)C(N)NC(=O)c1ccccc1 | N | 351.6 |
| NC(=O)[C-](N)NC(=O)c1ccccc1 | C | 365.1 |
| [NH-]C(NC(=O)c1ccccc1)C(N)=O | N | 373.1 |